Geometry (computed, gas phase, Å, at the energy minimum):

41
C13H26OSi
H 0.84 1.96 2.38
H -0.13 -3.03 0.85
O 0.48 1.76 0.35
C -0.36 0.16 -2.62
H -3.02 1.31 -1.10
C -1.64 -0.97 -0.94
H 1.20 -2.79 -0.30
C 2.77 -0.34 1.36
H 0.53 0.10 3.55
C 0.68 0.14 -1.46
H -0.62 1.20 -2.83
Si 0.96 -0.82 1.25
H -1.47 2.15 -1.22
C 0.20 -0.76 2.97
H 3.29 -0.57 0.43
C -1.67 -0.67 -2.42
H 2.27 0.77 -2.77
H 1.09 -0.87 -1.45
C -2.41 -0.77 0.34
H 3.25 -0.89 2.16
H 1.46 2.10 -1.93
H -0.87 -1.70 -0.75
H -0.02 3.28 1.57
C 0.09 2.20 1.62
H -0.89 -0.74 2.93
H 2.89 0.73 1.55
H 1.54 -3.19 1.38
H 0.17 -0.19 -3.51
C 0.12 0.40 0.02
C 0.87 -2.62 0.73
C -2.10 1.54 -0.58
H -2.36 2.15 0.29
H -2.54 -0.10 -2.73
H 0.50 -1.66 3.52
H 2.60 1.09 -1.06
H -0.86 1.76 1.93
H -1.65 -1.58 -3.01
C 1.82 1.08 -1.82
H -2.18 -1.49 1.11
H -3.43 -0.43 0.34
C -1.40 0.27 -0.12

Structure: CO[C@]1([Si](C)(C)C)[C@H](C)CC[C@@H]2C[C@]21C

41
C13H26OSi
H -2.04 1.39 1.44
H -1.53 1.29 -2.99
C 0.52 -2.49 1.27
C -1.64 1.90 0.56
H -2.21 1.62 -0.32
H 1.57 -2.29 1.47
H -2.53 -1.96 2.31
H -1.29 -0.14 3.58
C -0.35 -0.09 3.03
C 2.16 1.20 -1.14
H -0.33 2.20 -1.96
C -2.32 -1.54 1.32
H 3.23 1.31 -1.01
H -0.07 0.96 2.92
H 3.35 0.64 1.16
H 1.72 2.19 -1.03
H 2.02 -0.05 2.08
C -0.49 0.05 -1.46
C 0.42 0.24 -2.67
H 0.45 -2.96 0.29
C 1.87 0.62 -2.52
H 0.41 -0.58 3.64
H -2.47 -0.79 -1.15
H -2.50 -2.32 0.58
H -3.05 -0.74 1.16
H 0.16 -3.20 2.01
C -1.54 -1.02 -1.67
O -0.26 1.65 0.40
H -1.77 -1.10 -2.73
Si -0.54 -0.94 1.36
C 0.06 0.31 -0.03
H 1.96 1.64 1.60
C 2.26 0.65 1.28
H 1.90 -0.74 -0.31
H -1.20 -2.00 -1.33
C -0.65 1.25 -2.36
C 1.61 0.28 -0.05
H 2.16 1.31 -3.31
H -1.74 2.98 0.72
H 2.48 -0.28 -2.65
H 0.21 -0.43 -3.49

Structure: CO[C@]1([Si](C)(C)C)[C@H](C)CC[C@@H]2C[C@@]21C